**Geometry and vibrations (computed, isolated molecules, Å, at the energy minimum)**

CN(C)[C@H]1C[C@@H](C#N)CC[C@H]1COCN, C11H21N3O

Harmonic vibrations (cm^-1): 28, 39, 65, 74, 109, 122, 139, 160, 203, 230, 245, 258, 282, 306, 335, 354, 376, 386, 402, 432, 443, 507, 526, 540, 568, 583, 644, 793, 806, 848, 853, 913, 925, 947, 960, 986, 999, 1004, 1044, 1066, 1076, 1103, 1109, 1117, 1126, 1137, 1139, 1159, 1179, 1190, 1236, 1243, 1268, 1281, 1292, 1296, 1309, 1332, 1342, 1356, 1361, 1380, 1390, 1394, 1406, 1411, 1418, 1441, 1444, 1476, 1491, 1494, 1500, 1505, 1507, 1509, 1515, 1527, 1536, 1671, 2288, 2868, 2936, 2943, 2991, 3027, 3029, 3030, 3052, 3055, 3059, 3067, 3093, 3097, 3100, 3112, 3117, 3126, 3137, 3145, 3529, 3622
Zero-point energy: 202.4 kcal/mol
Entropy at 298.15 K (vibrations below 60 cm^-1 counted as 60): 531.4 J/(mol K)
Rotational constants (GHz): 0.663, 0.407, 0.297

36
CN(C)[C@H]1C[C@@H](C#N)CC[C@H]1COCN C11H21N3O
C -1.333 -2.921 0.568
N -0.331 -1.988 0.074
C 0.405 -2.627 -1.008
C -0.926 -0.722 -0.368
C -1.760 -0.093 0.750
C -2.368 1.245 0.313
C -3.159 1.816 1.406
N -3.765 2.268 2.282
C -1.295 2.227 -0.161
C -0.494 1.589 -1.285
C 0.144 0.259 -0.877
C 1.269 0.448 0.130
O 2.239 1.295 -0.454
C 3.331 1.568 0.413
N 4.238 0.486 0.657
H -1.769 -2.572 1.499
H -2.143 -3.091 -0.159
H -0.853 -3.877 0.768
H 1.266 -2.033 -1.302
H 0.769 -3.593 -0.665
H -0.223 -2.792 -1.898
H -1.610 -0.919 -1.217
H -2.574 -0.755 1.036
H -1.140 0.057 1.637
H -3.056 1.060 -0.517
H -0.649 2.485 0.679
H -1.762 3.151 -0.499
H 0.289 2.265 -1.623
H -1.158 1.411 -2.136
H 0.599 -0.157 -1.777
H 0.904 0.896 1.063
H 1.694 -0.526 0.385
H 3.870 2.378 -0.070
H 2.947 1.916 1.376
H 4.592 0.105 -0.209
H 3.815 -0.260 1.188

C[C@H](CNN)[C@H](O)Cc1coc(N)c1, C9H17N3O2

Harmonic vibrations (cm^-1): 32, 38, 66, 90, 118, 157, 170, 179, 194, 220, 234, 249, 272, 302, 356, 378, 421, 452, 470, 509, 558, 617, 651, 658, 666, 713, 742, 779, 794, 862, 875, 891, 935, 957, 960, 988, 1001, 1021, 1042, 1074, 1096, 1115, 1150, 1160, 1174, 1189, 1200, 1222, 1253, 1265, 1310, 1312, 1328, 1344, 1354, 1376, 1399, 1416, 1425, 1461, 1467, 1483, 1494, 1506, 1511, 1525, 1611, 1641, 1672, 1681, 2968, 3013, 3025, 3037, 3050, 3079, 3092, 3111, 3116, 3275, 3284, 3441, 3459, 3551, 3582, 3656, 3667
Zero-point energy: 169.0 kcal/mol
Entropy at 298.15 K (vibrations below 60 cm^-1 counted as 60): 512.3 J/(mol K)
Rotational constants (GHz): 1.345, 0.300, 0.275

31
C[C@H](CNN)[C@H](O)Cc1coc(N)c1 C9H17N3O2
C -1.003 1.162 2.522
C -1.377 0.104 1.490
C -1.029 -1.281 2.025
N -1.501 -2.332 1.124
N -1.096 -3.609 1.624
C -0.751 0.395 0.119
O -1.365 -0.384 -0.899
C 0.769 0.208 0.087
C 1.407 0.876 -1.086
C 2.456 1.729 -1.047
O 2.775 2.163 -2.314
C 1.902 1.560 -3.151
N 2.011 1.945 -4.480
C 1.041 0.757 -2.476
H -1.564 1.019 3.445
H -1.218 2.163 2.148
H 0.057 1.118 2.772
H -2.460 0.150 1.332
H -1.447 -1.399 3.034
H 0.051 -1.399 2.114
H -2.514 -2.275 1.073
H -1.737 -3.938 2.339
H -1.125 -4.264 0.856
H -0.976 1.433 -0.135
H -1.309 -1.299 -0.586
H 1.218 0.607 0.999
H 0.975 -0.866 0.070
H 3.071 2.110 -0.253
H 1.533 1.309 -5.097
H 2.971 2.063 -4.767
H 0.235 0.174 -2.882

C[C@H](CNN)[C@@H](O)Cc1coc(N)c1, C9H17N3O2

Harmonic vibrations (cm^-1): 27, 39, 66, 80, 110, 151, 173, 188, 223, 244, 281, 299, 328, 344, 350, 388, 399, 430, 474, 506, 566, 614, 655, 658, 709, 734, 760, 773, 786, 818, 854, 904, 933, 940, 964, 987, 999, 1051, 1070, 1078, 1098, 1117, 1130, 1150, 1171, 1190, 1197, 1224, 1262, 1285, 1302, 1313, 1322, 1347, 1355, 1375, 1394, 1412, 1423, 1462, 1479, 1483, 1489, 1505, 1508, 1509, 1614, 1644, 1682, 1690, 2953, 2958, 3018, 3034, 3037, 3052, 3082, 3100, 3145, 3255, 3287, 3426, 3541, 3555, 3555, 3580, 3659
Zero-point energy: 169.2 kcal/mol
Entropy at 298.15 K (vibrations below 60 cm^-1 counted as 60): 506.2 J/(mol K)
Rotational constants (GHz): 1.677, 0.292, 0.285

31
C[C@H](CNN)[C@@H](O)Cc1coc(N)c1 C9H17N3O2
C -1.170 -1.227 -0.060
C -1.332 0.208 0.434
C -2.459 0.856 -0.371
N -2.777 2.223 0.041
N -3.466 2.309 1.287
C -0.036 1.022 0.347
O -0.210 2.306 0.928
C 1.154 0.407 1.083
C 1.906 -0.644 0.333
C 2.295 -1.854 0.792
O 2.997 -2.538 -0.177
C 3.047 -1.726 -1.254
N 3.659 -2.274 -2.371
C 2.406 -0.553 -1.016
H -0.772 -1.245 -1.077
H -0.489 -1.796 0.565
H -2.134 -1.736 -0.067
H -1.620 0.188 1.491
H -2.161 0.898 -1.423
H -3.349 0.213 -0.308
H -3.372 2.659 -0.647
H -4.052 1.488 1.418
H -2.767 2.296 2.019
H 0.226 1.128 -0.716
H -1.026 2.667 0.542
H 0.822 0.016 2.047
H 1.823 1.242 1.297
H 2.174 -2.365 1.728
H 3.938 -1.572 -3.036
H 4.438 -2.866 -2.129
H 2.307 0.271 -1.701

O=[N+]([O-])c1ccc(/C=C/C=N\C(F)F)cc1, C10H8F2N2O2

Harmonic vibrations (cm^-1): 16, 38, 48, 54, 61, 128, 141, 167, 241, 246, 303, 340, 403, 414, 423, 491, 505, 527, 539, 638, 661, 683, 699, 714, 762, 841, 843, 849, 879, 889, 958, 983, 996, 1000, 1032, 1051, 1088, 1123, 1134, 1157, 1179, 1202, 1238, 1296, 1330, 1347, 1350, 1374, 1385, 1405, 1425, 1448, 1535, 1586, 1644, 1649, 1667, 1689, 3078, 3115, 3145, 3190, 3201, 3212, 3236, 3237
Zero-point energy: 107.5 kcal/mol
Entropy at 298.15 K (vibrations below 60 cm^-1 counted as 60): 507.3 J/(mol K)
Rotational constants (GHz): 1.750, 0.160, 0.148

24
O=[N+]([O-])c1ccc(/C=C/C=N\C(F)F)cc1 C10H8F2N2O2
O -3.478 0.037 4.256
N -2.585 0.754 3.830
O -2.199 1.784 4.362
C -1.924 0.346 2.584
C -0.898 1.135 2.081
C -0.278 0.748 0.906
C -0.675 -0.416 0.235
C -0.046 -0.863 -1.006
C 1.042 -0.328 -1.588
C 1.550 -0.897 -2.831
N 2.578 -0.553 -3.510
C 3.381 0.513 -3.024
F 2.668 1.670 -2.907
F 4.359 0.757 -3.914
C -1.718 -1.180 0.770
C -2.349 -0.809 1.948
H -0.608 2.030 2.608
H 0.512 1.366 0.504
H -0.514 -1.715 -1.488
H 1.547 0.523 -1.157
H 0.978 -1.733 -3.228
H 3.845 0.298 -2.060
H -2.036 -2.077 0.256
H -3.152 -1.389 2.373

O=[N+]([O-])c1ccc(/C=C\C=N\C(F)F)cc1, C10H8F2N2O2

Harmonic vibrations (cm^-1): 27, 30, 42, 64, 89, 116, 168, 191, 231, 268, 308, 339, 391, 416, 434, 510, 516, 538, 563, 600, 637, 686, 720, 732, 772, 799, 819, 856, 871, 891, 989, 997, 1004, 1016, 1034, 1063, 1101, 1120, 1128, 1134, 1156, 1200, 1214, 1258, 1329, 1342, 1367, 1385, 1387, 1397, 1428, 1455, 1533, 1584, 1643, 1648, 1664, 1700, 3117, 3125, 3161, 3191, 3196, 3202, 3236, 3237
Zero-point energy: 107.7 kcal/mol
Entropy at 298.15 K (vibrations below 60 cm^-1 counted as 60): 501.5 J/(mol K)
Rotational constants (GHz): 1.021, 0.213, 0.183

24
O=[N+]([O-])c1ccc(/C=C\C=N\C(F)F)cc1 C10H8F2N2O2
O -2.828 1.217 4.049
N -1.776 1.540 3.517
O -0.901 2.208 4.045
C -1.548 1.089 2.138
C -2.535 0.350 1.504
C -2.312 -0.066 0.201
C -1.112 0.232 -0.456
C -0.924 -0.238 -1.837
C 0.204 -0.730 -2.380
C 1.440 -0.984 -1.656
N 2.484 -1.337 -2.301
C 3.667 -1.608 -1.564
F 4.675 -0.889 -2.097
F 3.602 -1.258 -0.248
C -0.150 1.000 0.209
C -0.361 1.430 1.511
H -3.449 0.118 2.028
H -3.071 -0.640 -0.313
H -1.803 -0.188 -2.468
H 0.215 -1.007 -3.425
H 1.438 -0.893 -0.572
H 3.920 -2.665 -1.615
H 0.755 1.291 -0.305
H 0.369 2.025 2.037

C=C[C@H](OC/C=C\CCl)c1ccco1, C11H13ClO2

Harmonic vibrations (cm^-1): 16, 25, 47, 60, 76, 79, 114, 162, 205, 220, 250, 302, 338, 370, 462, 485, 563, 591, 609, 630, 712, 736, 755, 783, 814, 826, 881, 898, 912, 934, 952, 969, 988, 994, 1010, 1022, 1027, 1030, 1096, 1102, 1118, 1160, 1184, 1204, 1234, 1266, 1270, 1282, 1291, 1316, 1330, 1344, 1408, 1424, 1440, 1452, 1502, 1534, 1546, 1635, 1695, 1705, 2971, 3003, 3041, 3104, 3158, 3165, 3172, 3180, 3191, 3256, 3258, 3268, 3293
Zero-point energy: 136.4 kcal/mol
Entropy at 298.15 K (vibrations below 60 cm^-1 counted as 60): 510.3 J/(mol K)
Rotational constants (GHz): 0.725, 0.443, 0.334

27
C=C[C@H](OC/C=C\CCl)c1ccco1 C11H13ClO2
C 2.216 0.331 2.377
C 2.335 0.697 1.105
C 1.180 1.019 0.200
O -0.021 0.874 0.930
C -1.170 1.273 0.194
C -2.388 1.009 1.028
C -2.850 -0.217 1.285
C -2.201 -1.467 0.805
Cl -3.284 -2.322 -0.351
C 1.193 0.164 -1.027
C 1.357 0.439 -2.346
C 1.250 -0.812 -3.036
C 1.023 -1.745 -2.081
O 0.990 -1.171 -0.847
H 1.246 0.248 2.843
H 3.092 0.109 2.968
H 3.310 0.774 0.638
H 1.282 2.056 -0.151
H -1.223 0.716 -0.747
H -1.098 2.336 -0.056
H -2.906 1.862 1.444
H -3.743 -0.338 1.884
H -2.032 -2.164 1.621
H -1.264 -1.288 0.292
H 1.524 1.413 -2.772
H 1.323 -0.989 -4.094
H 0.863 -2.806 -2.108